Electron affinities of radicals (calculated, gas phase, 298.15 K, ±0.02 eV)

| radical | anion | electron affinity (eV) |
| --- | --- | --- |
| [CH2]S(=O)(=O)C1CCCC(O)N1 | [CH2-]S(=O)(=O)C1CCCC(O)N1 | 2.682 |
| CS(=O)(=O)[C]1CCCC(O)N1 | CS(=O)(=O)[C-]1CCCC(O)N1 | 1.532 |
| CS(=O)(=O)C1CCCC([O])N1 | CS(=O)(=O)C1CCCC([O-])N1 | 2.739 |
| CS(=O)(=O)C1CCCC(O)[N]1 | CS(=O)(=O)C1CCCC(O)[N-]1 | 2.104 |
| [CH2]S(=O)(=O)C1CCCC(S(C)(=O)=O)N1 | [CH2-]S(=O)(=O)C1CCCC(S(C)(=O)=O)N1 | 2.629 |
| CS(=O)(=O)[C]1CCCC(S(C)(=O)=O)N1 | CS(=O)(=O)[C-]1CCCC(S(C)(=O)=O)N1 | 1.823 |
| CS(=O)(=O)C1CCCC(S(C)(=O)=O)[N]1 | CS(=O)(=O)C1CCCC(S(C)(=O)=O)[N-]1 | 2.676 |
| [CH2]S(=O)(=O)C1CCCC(S)N1 | [CH2-]S(=O)(=O)C1CCCC(S)N1 | 2.485 |
| CS(=O)(=O)[C]1CCCC(S)N1 | CS(=O)(=O)[C-]1CCCC(S)N1 | 1.520 |
| CS(=O)(=O)C1CCCC([S])N1 | CS(=O)(=O)C1CCCC([S-])N1 | 2.664 |